Bonds broken and formed, computed (gas phase, 298.15 K, bond dissociation enthalpies in kcal/mol, ±0.5 kcal/mol)

O=COCOC(F)(F)F + chlorine, ClCl -> O=COC(Cl)OC(F)(F)F + hydrogen chloride, Cl: ΔH -26.7 kcal/mol
  broken: C-H in O=COCOC(F)(F)F 100.4, Cl-Cl in chlorine, ClCl 57.8
  formed: C-Cl in O=COC(Cl)OC(F)(F)F 81.9, H-Cl in hydrogen chloride, Cl 103.0